## Calculated heats of reaction (gas phase, 298.15 K, ±0.5 to 1.2 kcal/mol)

{"reaction": "CCCC(CC(C)=O)c1c(NC(C)=O)nsc1OC(F)(F)F + CN = CCCC(CC(C)=NC)c1c(NC(C)=O)nsc1OC(F)(F)F + O", "heat_of_reaction_kcal_per_mol": -3.5}
{"reaction": "CCCC(CC(C)=O)c1c(NC(C)=O)nsc1OC(F)(F)F + C#N = CCCC(CC(C)(O)C#N)c1c(NC(C)=O)nsc1OC(F)(F)F", "heat_of_reaction_kcal_per_mol": -9.9}
{"reaction": "CCCC(CC(C)=O)c1c(NC(C)=O)nsc1OC(F)(F)F + CO = CCCC(CC(C)(O)OC)c1c(NC(C)=O)nsc1OC(F)(F)F", "heat_of_reaction_kcal_per_mol": -4.7}
{"reaction": "CCCC(CC(C)=O)c1c(NC(C)=O)nsc1OC(F)(F)F + C = CC(=O)CC(C)c1c(NC(C)=O)nsc1OC(F)(F)F + CCC", "heat_of_reaction_kcal_per_mol": 3.1}
{"reaction": "C=C(C)c1ccc(CC#N)s1 + Br = CC(CBr)c1ccc(CC#N)s1", "heat_of_reaction_kcal_per_mol": -12.3}
{"reaction": "C=C(C)c1ccc(CC#N)s1 + ClCl = C=C(C)c1ccc(C(Cl)C#N)s1 + Cl", "heat_of_reaction_kcal_per_mol": -22.9}
{"reaction": "C=C(C)c1ccc(CC#N)s1 + Cl = CC(C)(Cl)c1ccc(CC#N)s1", "heat_of_reaction_kcal_per_mol": -12.6}
{"reaction": "C=C(C)c1ccc(CC#N)s1 + BrBr = CC(Br)(CBr)c1ccc(CC#N)s1", "heat_of_reaction_kcal_per_mol": -24.4}
{"reaction": "Cc1cccc(C(=O)NC[N+](=O)[O-])c1 + ClCl = Cc1cccc(C(=O)NC(Cl)[N+](=O)[O-])c1 + Cl", "heat_of_reaction_kcal_per_mol": -23.9}
{"reaction": "Cc1cccc(C(=O)NC[N+](=O)[O-])c1 + ClCl = O=C(NC[N+](=O)[O-])c1cccc(CCl)c1 + Cl", "heat_of_reaction_kcal_per_mol": -26.5}
{"reaction": "Cc1cccc(C(=O)NC[N+](=O)[O-])c1 + C = Cc1cccc(C)c1 + O=CNC[N+](=O)[O-]", "heat_of_reaction_kcal_per_mol": 9.9}
{"reaction": "Cc1cccc(C(=O)NC[N+](=O)[O-])c1 + ClCl = Cc1cc(C(=O)NC[N+](=O)[O-])ccc1Cl + Cl", "heat_of_reaction_kcal_per_mol": -29.8}
{"reaction": "C=NOC(=O)COC + [H][H] = CNOC(=O)COC", "heat_of_reaction_kcal_per_mol": -21.5}
{"reaction": "C=NOC(=O)COC + C = C=NOC(C)=O + COC", "heat_of_reaction_kcal_per_mol": 1.8}
{"reaction": "C=NOC(=O)COC + ClCl = C=NOC(=O)C(Cl)OC + Cl", "heat_of_reaction_kcal_per_mol": -28.7}
{"reaction": "C=NOC(=O)COC + C = C=NOC=O + CCOC", "heat_of_reaction_kcal_per_mol": 4.3}
{"reaction": "Fc1ccc(C(F)Cl)cc1 + O = OC(F)c1ccc(F)cc1 + Cl", "heat_of_reaction_kcal_per_mol": -3.2}
{"reaction": "Fc1ccc(C(F)Cl)cc1 + ClCl = Fc1ccc(C(F)(Cl)Cl)cc1 + Cl", "heat_of_reaction_kcal_per_mol": -26.5}
{"reaction": "Fc1ccc(C(F)Cl)cc1 + C = Cc1ccc(F)cc1 + FCCl", "heat_of_reaction_kcal_per_mol": 5.1}
{"reaction": "Fc1ccc(C(F)Cl)cc1 + O[N+](=O)[O-] = O=[N+]([O-])c1cc(F)ccc1C(F)Cl + O", "heat_of_reaction_kcal_per_mol": -25.0}
{"reaction": "COC(=O)c1cccnc1C(C)C + ClCl = CC(C)c1ncccc1C(=O)OCCl + Cl", "heat_of_reaction_kcal_per_mol": -28.2}
{"reaction": "COC(=O)c1cccnc1C(C)C + C = COC=O + Cc1cccnc1C(C)C", "heat_of_reaction_kcal_per_mol": 7.2}
{"reaction": "COC(=O)c1cccnc1C(C)C + ClCl = COC(=O)c1cccnc1C(C)(C)Cl + Cl", "heat_of_reaction_kcal_per_mol": -28.3}
{"reaction": "COC(=O)c1cccnc1C(C)C + O = CC(C)c1ncccc1C(=O)O + CO", "heat_of_reaction_kcal_per_mol": 5.1}